## Bonds broken and formed, calculated (isolated molecules, 298.15 K, bond dissociation enthalpies in kJ/mol, machine-learned potential, ±2 kJ/mol)

CC(=O)c1coc(O)c1 + chlorine, ClCl → Oc1cc(Cl)co1 + acetyl chloride, CC(=O)Cl: ΔH -90.9 kJ/mol
  broken: C-C in CC(=O)c1coc(O)c1 440.5, Cl-Cl in chlorine, ClCl 242.0
  formed: C-Cl in Oc1cc(Cl)co1 421.0, C-Cl in acetyl chloride, CC(=O)Cl 352.4

NCC(CO)NC(=O)c1ccccc1 + hydrogen chloride, Cl → O=C(NC(Cl)CO)c1ccccc1 + methylamine, CN: ΔH 41.8 kJ/mol
  broken: C-C in NCC(CO)NC(=O)c1ccccc1 333.6, Cl-H in hydrogen chloride, Cl 431.1
  formed: C-Cl in O=C(NC(Cl)CO)c1ccccc1 335.1, C-H in methylamine, CN 387.8